# Conformers, calculated (isolated molecules, atoms numbered as in the SMILES, hydrogens last, from a machine-learned potential, ±0.1 kcal/mol)

## N[C@]1(S(N)(=O)=O)O[C@H](S)[C@@H](F)S[C@]2(B(O)O)CCSC[C@@H]21

| conformer | shape | ΔE (kcal/mol) |
| --- | --- | --- |
| 1 | H22-N1-C2-S3 -79°; N1-C2-S3-N4 -162°; C2-S3-N4-H24 -59°; O7-C8-S9-H27 72°; S12-C13-B14-O15 -20°; S12 on C13 axial; B14 on C13 equatorial; C2 on C21 equatorial | 0.00 |
| 2 | H22-N1-C2-S3 45°; N1-C2-S3-N4 -169°; C2-S3-N4-H24 100°; O7-C8-S9-H27 176°; S12-C13-B14-O15 -18°; S12 on C13 axial; B14 on C13 equatorial; C2 on C21 equatorial | 3.68 |
| 3 | H22-N1-C2-S3 49°; N1-C2-S3-N4 -168°; C2-S3-N4-H24 85°; O7-C8-S9-H27 -52°; S12-C13-B14-O15 -74° | 5.69 |
| 4 | H22-N1-C2-S3 70°; N1-C2-S3-N4 -61°; C2-S3-N4-H24 -85°; O7-C8-S9-H27 86°; S12-C13-B14-O15 -82° | 6.95 |

## N[C@]1(S(N)(=O)=O)O[C@H](S)[C@@H](F)S[C@@]2(B(O)O)CCSC[C@H]21

| conformer | shape | ΔE (kcal/mol) |
| --- | --- | --- |
| 1 | H22-N1-C2-S3 50°; N1-C2-S3-N4 -161°; C2-S3-N4-H24 -127°; O7-C8-S9-H27 69°; S12-C13-B14-O15 24°; hydrogen bond N1-H···O16 2.17 Å | 0.00 |
| 2 | H22-N1-C2-S3 60°; N1-C2-S3-N4 -58°; C2-S3-N4-H24 -103°; O7-C8-S9-H27 -178°; S12-C13-B14-O15 15° | 1.95 |
| 3 | H22-N1-C2-S3 65°; N1-C2-S3-N4 -162°; C2-S3-N4-H24 96°; O7-C8-S9-H27 179°; S12-C13-B14-O15 -180° | 2.81 |

## N[C@]1(S(N)(=O)=O)O[C@H](S)[C@@H](F)S[C@@]2(B(O)O)CCSC[C@@H]21

| conformer | shape | ΔE (kcal/mol) |
| --- | --- | --- |
| 1 | H22-N1-C2-S3 -77°; N1-C2-S3-N4 -66°; C2-S3-N4-H24 -91°; O7-C8-S9-H27 87°; S12-C13-B14-O15 26°; S12 on C13 equatorial; B14 on C13 axial; C2 on C21 equatorial; hydrogen bond N1-H···O16 2.28 Å | 0.00 |
| 2 | H22-N1-C2-S3 -56°; N1-C2-S3-N4 -62°; C2-S3-N4-H24 -87°; O7-C8-S9-H27 -55°; S12-C13-B14-O15 45°; hydrogen bond O16-H···N1 1.76 Å | 0.66 |
| 3 | H22-N1-C2-S3 73°; N1-C2-S3-N4 154°; C2-S3-N4-H24 58°; O7-C8-S9-H27 64°; S12-C13-B14-O15 -20°; S12 on C13 equatorial; B14 on C13 axial; C2 on C21 equatorial | 2.84 |
| 4 | H22-N1-C2-S3 -58°; N1-C2-S3-N4 -66°; C2-S3-N4-H24 -90°; O7-C8-S9-H27 168°; S12-C13-B14-O15 149° | 5.12 |

## C=C[C@H](O)/C=C/C(=O)c1ccc(C#N)cc1

| conformer | shape | ΔE (kcal/mol) |
| --- | --- | --- |
| 1 | C1-C2-C3-O4 -121°; C2-C3-O4-H21 53°; C2-C3-C5-C6 118°; C5-C6-C7-O8 -9°; C6-C7-C9-C10 165° | 0.00 |
| 2 | C1-C2-C3-O4 8°; C2-C3-O4-H21 58°; C2-C3-C5-C6 123°; C5-C6-C7-O8 7°; C6-C7-C9-C10 -165° | 0.66 |
| 3 | C1-C2-C3-O4 116°; C2-C3-O4-H21 -45°; C2-C3-C5-C6 125°; C5-C6-C7-O8 14°; C6-C7-C9-C10 18° | 0.87 |
| 4 | C1-C2-C3-O4 -8°; C2-C3-O4-H21 -51°; C2-C3-C5-C6 131°; C5-C6-C7-O8 -7°; C6-C7-C9-C10 -15° | 1.19 |
| 5 | C1-C2-C3-O4 -123°; C2-C3-O4-H21 54°; C2-C3-C5-C6 119°; C5-C6-C7-O8 -153°; C6-C7-C9-C10 -147° | 1.26 |

## C=C[C@H](O)/C=C\C(=O)c1ccc(C#N)cc1

| conformer | shape | ΔE (kcal/mol) |
| --- | --- | --- |
| 1 | C1-C2-C3-O4 -131°; C2-C3-O4-H21 171°; C2-C3-C5-C6 -160°; C5-C6-C7-O8 -28°; C6-C7-C9-C10 165°; hydrogen bond O4-H···O8 2.05 Å | 0.00 |
| 2 | C1-C2-C3-O4 -129°; C2-C3-O4-H21 170°; C2-C3-C5-C6 -162°; C5-C6-C7-O8 -26°; C6-C7-C9-C10 -16°; hydrogen bond O4-H···O8 2.05 Å | 0.00 |
| 3 | C1-C2-C3-O4 10°; C2-C3-O4-H21 61°; C2-C3-C5-C6 -81°; C5-C6-C7-O8 6°; C6-C7-C9-C10 -17° | 0.57 |
| 4 | C1-C2-C3-O4 -126°; C2-C3-O4-H21 54°; C2-C3-C5-C6 -99°; C5-C6-C7-O8 23°; C6-C7-C9-C10 -160° | 0.65 |
| 5 | C1-C2-C3-O4 1°; C2-C3-O4-H21 -69°; C2-C3-C5-C6 67°; C5-C6-C7-O8 27°; C6-C7-C9-C10 19°; hydrogen bond O4-H···O8 1.83 Å | 0.88 |

## Cc1c(C(=O)Nc2nnno2)ccc(CCO)c1[C@H](/C=N\O)CO

| conformer | shape | ΔE (kcal/mol) |
| --- | --- | --- |
| 1 | C2-C3-C4-O5 -126°; C3-C4-N6-C7 -180°; C4-N6-C7-N8 4°; C13-C14-C15-C16 86°; C14-C15-C16-O17 68°; hydrogen bond O24-H···O17 1.92 Å | 0.00 |
| 2 | C2-C3-C4-O5 -122°; C3-C4-N6-C7 9°; C4-N6-C7-N8 -8°; C13-C14-C15-C16 1°; C14-C15-C16-O17 -65° | 0.17 |
| 3 | C2-C3-C4-O5 -46°; C3-C4-N6-C7 175°; C4-N6-C7-N8 176°; C13-C14-C15-C16 76°; C14-C15-C16-O17 179° | 0.55 |
| 4 | C2-C3-C4-O5 45°; C3-C4-N6-C7 -177°; C4-N6-C7-N8 -174°; C13-C14-C15-C16 64°; C14-C15-C16-O17 -72°; hydrogen bond O24-H···O22 2.12 Å | 1.90 |